Computed electron affinities of radicals (isolated molecules, 298.15 K, machine-learned potential, ±2 kJ/mol)

radical	anion	electron affinity (kJ/mol)
CC(C)(C)N1CC[C](S(C)(=O)=O)C1	CC(C)(C)N1CC[C-](S(C)(=O)=O)C1	175
[CH2]S(=O)(=O)C1CCN(C(C)(C)C)C1	[CH2-]S(=O)(=O)C1CCN(C(C)(C)C)C1	222
[CH2]C(=O)NCC(=O)C=CCC=O	[CH2-]C(=O)NCC(=O)C=CCC=O	184
CC(=O)[N]CC(=O)C=CCC=O	CC(=O)[N-]CC(=O)C=CCC=O	323
CC(=O)N[CH]C(=O)C=CCC=O	CC(=O)N[CH-]C(=O)C=CCC=O	223
CC(=O)NCC(=O)C=C[CH]C=O	CC(=O)NCC(=O)C=C[CH-]C=O	285
[CH2]S(=O)(=O)c1ccncc1C(N)=O	[CH2-]S(=O)(=O)c1ccncc1C(N)=O	296
CS(=O)(=O)c1ccncc1C([NH])=O	CS(=O)(=O)c1ccncc1C([NH-])=O	355